Distorted molecules, computed forces (eV/Å, ±0.009) and positions (Å). Atoms in the order of the SMILES, hydrogens last

C[S@](=O)COCOCB(O)O

Energy above the relaxed shape: 0.28 eV

atom Fx Fy Fz x y z
C1 0.37 1.44 0.52 -0.17 -2.16 2.16
S2 0.01 -0.50 -0.93 -1.53 -2.48 1.05
O3 -0.32 0.31 0.96 -0.94 -2.78 -0.30
C4 -1.25 0.33 0.60 -2.17 -0.77 1.00
O5 -0.04 0.02 0.01 -1.22 0.17 0.63
C6 -1.46 -1.46 0.17 -1.14 0.37 -0.81
O7 1.44 0.06 -0.12 -0.21 1.29 -1.05
C8 0.97 2.19 0.54 1.13 0.78 -0.85
B9 -0.93 0.06 -0.19 2.14 1.95 -1.32
O10 -0.76 -1.83 0.77 3.47 1.80 -1.22
O11 0.39 -0.42 0.26 1.64 3.12 -1.82
H12 0.11 -0.43 -0.69 -0.54 -1.81 3.15
H13 -0.36 -0.35 0.07 0.46 -1.36 1.73
H14 0.02 -0.50 0.06 0.43 -3.05 2.25
H15 0.89 -0.09 0.46 -3.07 -0.79 0.33
H16 0.65 -0.20 -1.18 -2.56 -0.55 2.05
H17 0.35 -0.29 -0.04 -2.12 0.78 -1.13
H18 -0.20 1.03 0.29 -0.93 -0.64 -1.27
H19 -0.41 -0.05 -0.16 1.34 0.58 0.21
H20 -0.18 -1.00 -0.64 1.32 -0.11 -1.39
H21 1.04 1.62 -0.68 3.94 2.53 -1.54
H22 -0.33 0.05 -0.07 0.68 3.09 -1.79

CC(C)/C=C/C=C/C=C\N

Energy above the relaxed shape: 0.44 eV

atom Fx Fy Fz x y z
C1 -2.68 -0.71 -0.28 -1.78 -1.37 3.05
C2 0.79 1.28 1.94 -1.27 -0.10 2.45
C3 -0.60 0.06 1.14 -2.14 1.09 2.88
C4 2.51 -0.19 -2.27 -1.18 -0.14 1.01
C5 -0.63 -0.09 0.50 -0.02 -0.02 0.29
C6 -2.43 -0.22 1.63 0.09 -0.10 -1.17
C7 1.89 0.03 -1.98 1.23 0.06 -1.81
C8 -0.99 -0.28 0.40 1.33 -0.04 -3.28
C9 0.06 0.39 -0.11 2.45 0.11 -3.99
N10 -1.95 -1.72 -0.49 3.74 0.39 -3.49
H11 1.37 0.11 0.50 -2.82 -1.57 2.61
H12 0.44 -0.59 -0.17 -1.16 -2.21 2.79
H13 0.31 0.31 -0.14 -1.94 -1.37 4.13
H14 -0.40 -0.04 -0.34 -0.26 0.08 2.88
H15 0.03 0.07 -0.13 -1.74 2.02 2.51
H16 0.46 0.03 0.17 -3.17 0.97 2.49
H17 0.02 -0.17 -1.07 -2.20 1.17 4.00
H18 -1.04 -0.12 -0.35 -2.05 -0.33 0.44
H19 -0.38 -0.02 -0.07 0.93 0.14 0.82
H20 0.83 0.20 0.26 -0.86 -0.31 -1.72
H21 -0.59 -0.04 -0.14 2.16 0.23 -1.25
H22 1.14 0.28 0.69 0.38 -0.27 -3.84
H23 0.51 -0.04 0.19 2.34 0.04 -5.07
H24 0.22 0.57 1.08 3.74 0.73 -2.57
H25 1.12 0.91 -0.96 4.32 0.85 -4.11